Proton affinities (calculated, isolated molecules, 298.15 K, ±1.8 kJ/mol)

**CCC(C)C(=O)O**

| ion formed | atom | proton affinity (kJ/mol) |
| --- | --- | --- |
| CCC(C)C(O)=[OH+] | O | 813.7 |

**CCC(C)C(C)=O**

| ion formed | atom | proton affinity (kJ/mol) |
| --- | --- | --- |
| CCC(C)C(C)=[OH+] | O | 833.3 |

**CCC(C)C(N)=O**

| ion formed | atom | proton affinity (kJ/mol) |
| --- | --- | --- |
| CCC(C)C(N)=[OH+] | O | 884.6 |

**CCC(C)C1CO1**

| ion formed | atom | proton affinity (kJ/mol) |
| --- | --- | --- |
| CCC(C)C1C[OH+]1 | O | 814.0 |